Reaction enthalpies from bond strengths, computed (gas phase, 298.15 K, bond dissociation enthalpies in kJ/mol, ±1.8 kJ/mol)

NC(=S)NCO + F → OCNC(=S)NF + [H][H]; broken N-H in NC(=S)NCO 405.2, F-H in F 570.3; formed N-F in OCNC(=S)NF 251.3, H-H in [H][H] 435.4; ΔH 975.5 - 686.7 = 288.8 kJ/mol

NC(=S)N[N+](=O)[O-] + [H][H] → NC(N)=S + O=[NH+][O-]; broken N-N in NC(=S)N[N+](=O)[O-] 158.6, H-H in [H][H] 435.4; formed N-H in NC(N)=S 402.9, N-H in O=[NH+][O-] 294.5; ΔH 594.0 - 697.4 = -103.4 kJ/mol

OCNC(=S)NCF + CCl → CF + OCNC(=S)NCCl; broken F-C in OCNC(=S)NCF 452.6, C-Cl in CCl 349.7; formed F-C in CF 461.5, C-Cl in OCNC(=S)NCCl 322.3; ΔH 802.3 - 783.8 = 18.5 kJ/mol